Computed positions (Å) and forces (eV/Å, ±0.009), distorted molecules. Atoms in the order of the SMILES, hydrogens last

# C/N=C(\Cc1ccc(C#N)cc1)SC

Energy above the relaxed shape: 7.14 eV

| atom | x (Å) | y (Å) | z (Å) | Fx (eV/Å) | Fy (eV/Å) | Fz (eV/Å) |
| --- | --- | --- | --- | --- | --- | --- |
| C1 | -0.76 | -1.58 | 1.58 | 0.20 | -7.93 | 0.22 |
| N2 | -0.43 | -2.22 | 0.18 | -16.04 | -6.51 | 13.09 |
| C3 | 0.34 | -1.76 | -0.42 | 17.04 | 8.27 | -10.90 |
| C4 | 1.47 | -0.68 | 0.11 | -7.41 | 4.97 | -16.36 |
| C5 | 0.76 | 0.67 | 0.16 | 2.21 | -1.81 | 0.12 |
| C6 | 1.14 | 1.45 | 1.23 | -0.69 | 0.33 | -1.07 |
| C7 | 0.61 | 2.70 | 1.34 | -0.02 | 4.07 | 0.99 |
| C8 | -0.22 | 3.37 | 0.37 | 2.25 | -10.59 | -2.11 |
| C9 | -0.98 | 4.42 | 0.50 | -0.86 | 4.22 | 1.30 |
| N10 | -1.27 | 5.50 | 0.80 | -1.27 | 1.35 | 0.09 |
| C11 | -0.59 | 2.40 | -0.69 | 1.73 | 1.13 | 1.59 |
| C12 | -0.02 | 1.11 | -0.90 | 0.41 | 5.54 | 6.00 |
| S13 | 0.81 | -2.38 | -2.11 | -1.06 | -0.40 | 0.25 |
| C14 | -0.58 | -3.62 | -2.37 | -2.55 | 4.21 | 6.14 |
| H15 | -1.33 | -2.52 | 2.18 | 1.29 | 2.62 | -1.62 |
| H16 | 0.12 | -1.48 | 2.15 | 1.03 | 0.54 | 0.33 |
| H17 | -1.38 | -0.79 | 1.61 | -2.04 | 2.93 | -0.60 |
| H18 | 2.24 | -0.62 | -0.84 | -1.56 | -0.12 | 2.34 |
| H19 | 1.89 | -1.04 | 0.78 | 6.65 | -5.30 | 11.60 |
| H20 | 1.92 | 1.09 | 1.86 | 0.02 | -0.01 | 0.72 |
| H21 | 0.91 | 3.38 | 2.14 | 0.08 | -0.53 | 0.13 |
| H22 | -1.31 | 2.86 | -1.28 | -1.18 | -0.04 | -1.77 |
| H23 | -0.32 | 0.59 | -1.64 | -1.66 | -3.63 | -4.79 |
| H24 | -0.56 | -3.95 | -3.32 | 0.06 | -1.47 | -2.82 |
| H25 | -0.56 | -4.28 | -1.45 | 0.11 | 0.23 | -1.72 |
| H26 | -1.69 | -2.92 | -2.10 | 3.26 | -2.08 | -1.15 |

# O=C1C[C@H](O)CCN1[N+](=O)[O-]

Energy above the relaxed shape: 0.98 eV

| atom | x (Å) | y (Å) | z (Å) | Fx (eV/Å) | Fy (eV/Å) | Fz (eV/Å) |
| --- | --- | --- | --- | --- | --- | --- |
| O1 | -0.44 | -1.27 | -2.18 | -0.02 | 0.06 | -0.03 |
| C2 | -0.42 | -0.81 | -1.07 | -0.18 | -0.21 | 0.26 |
| C3 | -1.51 | 0.09 | -0.53 | -2.06 | -2.00 | 2.01 |
| C4 | -0.97 | 1.25 | 0.29 | -0.21 | -0.14 | 0.31 |
| O5 | -0.18 | 2.12 | -0.52 | -0.01 | -0.11 | -0.06 |
| C6 | -0.05 | 0.72 | 1.37 | -0.01 | 0.00 | 0.03 |
| C7 | 1.10 | -0.05 | 0.76 | 0.03 | 0.00 | -0.01 |
| N8 | 0.58 | -1.11 | -0.12 | 0.01 | 0.03 | -0.01 |
| N9 | 1.57 | -2.03 | -0.55 | 0.06 | 0.04 | -0.01 |
| O10 | 2.73 | -1.71 | -0.35 | -0.04 | -0.02 | 0.00 |
| O11 | 1.17 | -3.06 | -1.02 | -0.01 | -0.01 | 0.00 |
| H12 | -2.35 | -0.71 | 0.28 | 2.63 | 2.47 | -2.55 |
| H13 | -2.09 | 0.43 | -1.39 | -0.19 | -0.15 | 0.13 |
| H14 | -1.80 | 1.80 | 0.74 | 0.02 | -0.01 | -0.01 |
| H15 | -0.72 | 2.44 | -1.24 | -0.02 | 0.03 | -0.03 |
| H16 | 0.35 | 1.55 | 1.95 | 0.01 | 0.01 | 0.00 |
| H17 | -0.62 | 0.08 | 2.04 | 0.01 | 0.02 | -0.03 |
| H18 | 1.69 | -0.53 | 1.54 | 0.00 | 0.01 | -0.01 |
| H19 | 1.76 | 0.62 | 0.20 | 0.00 | -0.01 | 0.01 |

# COP(=O)(CC(F)F)OC

Energy above the relaxed shape: 0.32 eV

| atom | x (Å) | y (Å) | z (Å) | Fx (eV/Å) | Fy (eV/Å) | Fz (eV/Å) |
| --- | --- | --- | --- | --- | --- | --- |
| C1 | 2.60 | -0.34 | -0.88 | 0.93 | 2.76 | -0.81 |
| O2 | 1.61 | 0.37 | -0.15 | -1.07 | -0.59 | 1.06 |
| P3 | 0.38 | -0.48 | 0.44 | -0.37 | 3.10 | -2.18 |
| O4 | 0.63 | -1.68 | 1.16 | 0.75 | -2.38 | 1.47 |
| C5 | -0.45 | 0.79 | 1.39 | -0.80 | -0.89 | -0.02 |
| C6 | -0.98 | 1.98 | 0.63 | 1.31 | 0.44 | -1.00 |
| F7 | -1.34 | 2.92 | 1.52 | -0.40 | 0.39 | 0.18 |
| F8 | -2.08 | 1.67 | -0.12 | 0.66 | 0.05 | 0.53 |
| O9 | -0.48 | -0.68 | -0.89 | 0.04 | -0.14 | 0.01 |
| C10 | -1.60 | -1.60 | -0.92 | 1.84 | -0.53 | -0.19 |
| H11 | 2.93 | -1.18 | -0.37 | 0.47 | -1.35 | 0.77 |
| H12 | 3.45 | 0.42 | -0.99 | -1.01 | -1.23 | -0.04 |
| H13 | 2.17 | -0.56 | -1.84 | 0.13 | -0.32 | -0.57 |
| H14 | 0.22 | 1.08 | 2.20 | -0.05 | 0.23 | -0.10 |
| H15 | -1.32 | 0.28 | 1.85 | 0.30 | 0.22 | -0.01 |
| H16 | -0.18 | 2.43 | -0.04 | -1.10 | -0.53 | 0.54 |
| H17 | -1.31 | -2.53 | -0.42 | -0.44 | 0.55 | -0.05 |
| H18 | -1.76 | -1.81 | -1.97 | -0.18 | 0.05 | -0.09 |
| H19 | -2.42 | -1.09 | -0.49 | -1.01 | 0.15 | 0.49 |

# FC(F)C1C=CNC=C1

Energy above the relaxed shape: 3.36 eV

| atom | x (Å) | y (Å) | z (Å) | Fx (eV/Å) | Fy (eV/Å) | Fz (eV/Å) |
| --- | --- | --- | --- | --- | --- | --- |
| F1 | -2.43 | -0.31 | 1.60 | -0.23 | -0.57 | 0.12 |
| C2 | -1.08 | -0.34 | 1.64 | -0.13 | -7.47 | -4.01 |
| F3 | -0.61 | -1.29 | 2.53 | -0.88 | 0.23 | 0.11 |
| C4 | -0.45 | -0.85 | 0.16 | -4.55 | 4.94 | 1.57 |
| C5 | -1.04 | 0.25 | -0.87 | 0.97 | -3.64 | 2.78 |
| C6 | -0.13 | 1.12 | -1.16 | -2.09 | 4.75 | -5.78 |
| N7 | 1.26 | 1.17 | -0.94 | -7.88 | -0.70 | 2.73 |
| C8 | 1.72 | 0.10 | -0.41 | 2.21 | -6.20 | 3.96 |
| C9 | 0.96 | -0.92 | 0.20 | 2.34 | 5.39 | -3.89 |
| H10 | -0.82 | 0.50 | 2.01 | 2.29 | 5.84 | 1.81 |
| H11 | -0.90 | -1.73 | -0.11 | -1.34 | -2.61 | 0.09 |
| H12 | -2.09 | 0.19 | -1.24 | 1.15 | 0.29 | 0.41 |
| H13 | -0.63 | 1.83 | -2.07 | 2.29 | -1.16 | 2.65 |
| H14 | 1.71 | 1.67 | -1.52 | 4.11 | 4.30 | -4.91 |
| H15 | 2.82 | 0.09 | -0.42 | -0.28 | -0.45 | 0.33 |
| H16 | 1.42 | -1.56 | 0.79 | 2.01 | -2.95 | 2.05 |